# Computed heats of reaction (gas phase, 298.15 K, from a machine-learned potential, ±0.5 kcal/mol)

{"reaction": "OOC=COCCl + hydrogen chloride (Cl) → COC=COO + chlorine (ClCl)", "type": "reverse of the chlorination of a saturated carbon", "heat_of_reaction_kcal_per_mol": 28.6, "gibbs_energy_of_reaction_kcal_per_mol": 28.6}
{"reaction": "COC(Br)COO → COC=COO + hydrogen bromide (Br)", "type": "reverse of the addition of hydrogen bromide to the C=C bond", "heat_of_reaction_kcal_per_mol": 19.9, "gibbs_energy_of_reaction_kcal_per_mol": 8.8}
{"reaction": "COCC(O)OO → COC=COO + water (O)", "type": "reverse of the addition of water to the C=C bond", "heat_of_reaction_kcal_per_mol": 17.8, "gibbs_energy_of_reaction_kcal_per_mol": 6.4}
{"reaction": "COCC(Cl)OO → COC=COO + hydrogen chloride (Cl)", "type": "reverse of the addition of hydrogen chloride to the C=C bond", "heat_of_reaction_kcal_per_mol": 16.0, "gibbs_energy_of_reaction_kcal_per_mol": 5.7}
{"reaction": "CCCBr + butane (CCCC) → CCCC(Br)CC + methane (C)", "type": "reverse of the exchange of groups with methane", "heat_of_reaction_kcal_per_mol": -5.8, "gibbs_energy_of_reaction_kcal_per_mol": -4.0}
{"reaction": "CCC(Cl)C(Br)CC + hydrogen chloride (Cl) → CCCC(Br)CC + chlorine (ClCl)", "type": "reverse of the chlorination of a saturated carbon", "heat_of_reaction_kcal_per_mol": 29.4, "gibbs_energy_of_reaction_kcal_per_mol": 28.3}
{"reaction": "CCC=CCC + hydrogen bromide (Br) → CCCC(Br)CC", "type": "reverse of the loss of hydrogen bromide", "heat_of_reaction_kcal_per_mol": -18.2, "gibbs_energy_of_reaction_kcal_per_mol": -7.5}
{"reaction": "CCCC(N)CC + hydrogen bromide (Br) → CCCC(Br)CC + ammonia (N)", "type": "reverse of the exchange of bromine for amino", "heat_of_reaction_kcal_per_mol": -6.7, "gibbs_energy_of_reaction_kcal_per_mol": -7.1}
{"reaction": "OCCN1C=CNCC1 → OCCN1C=CNC=C1 + hydrogen ([H][H])", "type": "reverse of the hydrogenation of the C=C bond", "heat_of_reaction_kcal_per_mol": 25.8, "gibbs_energy_of_reaction_kcal_per_mol": 16.7}
{"reaction": "ethanol (CCO) + CN1C=CNC=C1 → OCCN1C=CNC=C1 + methane (C)", "type": "reverse of the exchange of groups with methane", "heat_of_reaction_kcal_per_mol": -5.8, "gibbs_energy_of_reaction_kcal_per_mol": -3.5}
{"reaction": "OCCN1C=CNC(Cl)C1 → OCCN1C=CNC=C1 + hydrogen chloride (Cl)", "type": "reverse of the addition of hydrogen chloride to the C=C bond", "heat_of_reaction_kcal_per_mol": 14.5, "gibbs_energy_of_reaction_kcal_per_mol": 3.6}
{"reaction": "OCC(Cl)N1C=CNC=C1 + hydrogen chloride (Cl) → OCCN1C=CNC=C1 + chlorine (ClCl)", "type": "reverse of the chlorination of a saturated carbon", "heat_of_reaction_kcal_per_mol": 34.2, "gibbs_energy_of_reaction_kcal_per_mol": 33.5}